# Bond strengths (calculated, gas phase, 298.15 K, ±0.5 kcal/mol)

## CN(C)CN(C)C(=O)CCl

bond: radicals formed | bond dissociation enthalpy (kcal/mol)
- C-N: C[N]C + [CH2]N(C)C(=O)CCl | 74.9
- C-Cl: [CH2]C(=O)N(C)CN(C)C + chlorine atom, [Cl] | 78.4
- C-N: methyl radical, [CH3] + C[N]CN(C)C(=O)CCl | 79.4
- C-C: CN(C)CN(C)[C]=O + [CH2]Cl | 80.7
- C-N: [CH2]N(C)C + C[N]C(=O)CCl | 84.3
- C-N: CN(C)C[N]C(=O)CCl + methyl radical, [CH3] | 88.7
- C-N: C[N]CN(C)C + O=[C]CCl | 91.0
- C-H: CN(C)[CH]N(C)C(=O)CCl + hydrogen atom, [H] | 91.3
- C-H: [CH2]N(C)CN(C)C(=O)CCl + hydrogen atom, [H] | 92.9
- C-H: [CH2]N(CN(C)C)C(=O)CCl + hydrogen atom, [H] | 93.0
- C-H: CN(C)CN(C)C(=O)[CH]Cl + hydrogen atom, [H] | 93.2

## CN(C)CN(C)C(=O)CF

- C-N: C[N]C + [CH2]N(C)C(=O)CF | 74.9
- C-N: methyl radical, [CH3] + C[N]CN(C)C(=O)CF | 79.4
- C-C: CN(C)CN(C)[C]=O + [CH2]F | 83.0
- C-N: [CH2]N(C)C + C[N]C(=O)CF | 84.4
- C-N: CN(C)C[N]C(=O)CF + methyl radical, [CH3] | 88.9
- C-N: C[N]CN(C)C + O=[C]CF | 91.2
- C-H: CN(C)[CH]N(C)C(=O)CF + hydrogen atom, [H] | 91.9
- C-H: [CH2]N(C)CN(C)C(=O)CF + hydrogen atom, [H] | 92.5
- C-H: [CH2]N(CN(C)C)C(=O)CF + hydrogen atom, [H] | 93.8
- C-H: CN(C)CN(C)C(=O)[CH]F + hydrogen atom, [H] | 94.9
- C-F: [CH2]C(=O)N(C)CN(C)C + fluorine atom, [F] | 105.5

## CN(C)CN(C)C(=O)CO

- C-N: C[N]C + [CH2]N(C)C(=O)CO | 74.8
- C-N: methyl radical, [CH3] + C[N]CN(C)C(=O)CO | 79.6
- C-C: CN(C)CN(C)[C]=O + [CH2]O | 84.4
- C-H: CN(C)CN(C)C(=O)[CH]O + hydrogen atom, [H] | 85.0
- C-N: [CH2]N(C)C + C[N]C(=O)CO | 85.8
- C-N: CN(C)C[N]C(=O)CO + methyl radical, [CH3] | 90.2
- C-H: CN(C)[CH]N(C)C(=O)CO + hydrogen atom, [H] | 91.2
- C-H: [CH2]N(C)CN(C)C(=O)CO + hydrogen atom, [H] | 93.0
- C-H: [CH2]N(CN(C)C)C(=O)CO + hydrogen atom, [H] | 93.2
- C-O: [CH2]C(=O)N(C)CN(C)C + hydroxyl radical, [OH] | 93.5
- C-N: C[N]CN(C)C + O=[C]CO | 94.6
- O-H: CN(C)CN(C)C(=O)C[O] + hydrogen atom, [H] | 109.1